**Proton affinities of CC(Cl)B(O)O (calculated, isolated molecules, 298.15 K, machine-learned potential, ±0.4 kcal/mol)**

ion formed,atom,proton affinity (kcal/mol)
CC(Cl)B(O)[OH2+],O,178.7